Reaction thermochemistry (calculated, isolated molecules, 298.15 K, from a machine-learned potential, ±4 kJ/mol)

reaction: heat of reaction (kJ/mol) | Gibbs energy of reaction (kJ/mol)
N#Cc1ccc(C2NC(=O)C2CN)cc1 + ClCl (chlorine) → N#Cc1ccc(C2NC(=O)C2CN)cc1Cl + Cl (hydrogen chloride): -114.1 | -111.0
N#Cc1ccc(C2NC(=O)C2CN)cc1 + O (water) → NCC1C(=O)NC1c1ccc(C(N)=O)cc1: -73.7 | -25.8
N#Cc1ccc(C2NC(=O)C2CN)cc1 + O[N+](=O)[O-] (nitric acid) → N#Cc1ccc(C2NC(=O)C2CN)c([N+](=O)[O-])c1 + O (water): -108.2 | -100.1
N#Cc1ccc(C2NC(=O)C2CN)cc1 + C (methane) → CC1C(=O)NC1c1ccc(C#N)cc1 + CN (methylamine): 26.7 | 16.7
N#Cc1ccc(C2NC(=O)C2CN)cc1 + C (methane) → C#N (hydrogen cyanide) + Cc1ccc(C2NC(=O)C2CN)cc1: 36.8 | 31.7
N#Cc1ccc(C2NC(=O)C2CN)cc1 + ClCl (chlorine) → N#Cc1ccc(C2NC(=O)C2CN)c(Cl)c1 + Cl (hydrogen chloride): -119.6 | -115.7
N#Cc1ccc(C2NC(=O)C2CN)cc1 + O[N+](=O)[O-] (nitric acid) → N#Cc1ccc(C2NC(=O)C2CN)cc1[N+](=O)[O-] + O (water): -97.9 | -90.6
N#Cc1ccc(C2NC(=O)C2CN)cc1 + ClCl (chlorine) → N#Cc1ccc(C2NC(=O)C2(Cl)CN)cc1 + Cl (hydrogen chloride): -119.3 | -115.6